Bond dissociation enthalpies, calculated (gas phase, 298.15 K, machine-learned potential, ±0.4 kcal/mol)

FC(F)C1OC1C1CC1

{"bond": "C-C", "radicals_formed": "F[CH]F + [CH]1OC1C1CC1", "bond_dissociation_enthalpy_kcal_per_mol": 99.4}
{"bond": "C-H", "radicals_formed": "F[C](F)C1OC1C1CC1 + [H]", "bond_dissociation_enthalpy_kcal_per_mol": 101.0}
{"bond": "C-H", "radicals_formed": "FC(F)C1O[C]1C1CC1 + [H]", "bond_dissociation_enthalpy_kcal_per_mol": 101.7}
{"bond": "C-H", "radicals_formed": "FC(F)[C]1OC1C1CC1 + [H]", "bond_dissociation_enthalpy_kcal_per_mol": 104.8}
{"bond": "C-C", "radicals_formed": "FC(F)C1[CH]O1 + [CH]1CC1", "bond_dissociation_enthalpy_kcal_per_mol": 106.5}
{"bond": "C-H", "radicals_formed": "FC(F)C1OC1[C]1CC1 + [H]", "bond_dissociation_enthalpy_kcal_per_mol": 106.5}
{"bond": "C-H", "radicals_formed": "FC(F)C1OC1C1[CH]C1 + [H]", "bond_dissociation_enthalpy_kcal_per_mol": 109.4}
{"bond": "C-F", "radicals_formed": "[F] + F[CH]C1OC1C1CC1", "bond_dissociation_enthalpy_kcal_per_mol": 118.7}

FC1OC1Cl

{"bond": "C-Cl", "radicals_formed": "FC1[CH]O1 + [Cl]", "bond_dissociation_enthalpy_kcal_per_mol": 88.3}
{"bond": "C-H", "radicals_formed": "FC1O[C]1Cl + [H]", "bond_dissociation_enthalpy_kcal_per_mol": 103.4}
{"bond": "C-H", "radicals_formed": "F[C]1OC1Cl + [H]", "bond_dissociation_enthalpy_kcal_per_mol": 107.5}
{"bond": "C-F", "radicals_formed": "[F] + ClC1[CH]O1", "bond_dissociation_enthalpy_kcal_per_mol": 121.2}

FCC1OC1C1CO1

{"bond": "C-C", "radicals_formed": "[CH2]F + [CH]1OC1C1CO1", "bond_dissociation_enthalpy_kcal_per_mol": 96.8}
{"bond": "C-H", "radicals_formed": "F[CH]C1OC1C1CO1 + [H]", "bond_dissociation_enthalpy_kcal_per_mol": 97.7}
{"bond": "C-C", "radicals_formed": "FCC1[CH]O1 + [CH]1CO1", "bond_dissociation_enthalpy_kcal_per_mol": 101.0}
{"bond": "C-H", "radicals_formed": "FCC1O[C]1C1CO1 + [H]", "bond_dissociation_enthalpy_kcal_per_mol": 101.7}
{"bond": "C-H", "radicals_formed": "FC[C]1OC1C1CO1 + [H]", "bond_dissociation_enthalpy_kcal_per_mol": 103.1}
{"bond": "C-H", "radicals_formed": "FCC1OC1[C]1CO1 + [H]", "bond_dissociation_enthalpy_kcal_per_mol": 103.2}
{"bond": "C-H", "radicals_formed": "FCC1OC1C1[CH]O1 + [H]", "bond_dissociation_enthalpy_kcal_per_mol": 104.5}
{"bond": "C-F", "radicals_formed": "[F] + [CH2]C1OC1C1CO1", "bond_dissociation_enthalpy_kcal_per_mol": 108.7}

N#CC1OC1CF

{"bond": "C-C", "radicals_formed": "N#CC1[CH]O1 + [CH2]F", "bond_dissociation_enthalpy_kcal_per_mol": 97.0}
{"bond": "C-H", "radicals_formed": "N#CC1OC1[CH]F + [H]", "bond_dissociation_enthalpy_kcal_per_mol": 97.6}
{"bond": "C-H", "radicals_formed": "N#C[C]1OC1CF + [H]", "bond_dissociation_enthalpy_kcal_per_mol": 101.3}
{"bond": "C-H", "radicals_formed": "N#CC1O[C]1CF + [H]", "bond_dissociation_enthalpy_kcal_per_mol": 104.1}
{"bond": "C-F", "radicals_formed": "[CH2]C1OC1C#N + [F]", "bond_dissociation_enthalpy_kcal_per_mol": 107.9}
{"bond": "C-C", "radicals_formed": "[C]#N + FCC1[CH]O1", "bond_dissociation_enthalpy_kcal_per_mol": 120.1}

N#CC1OC1[SiH3]

{"bond": "C-Si", "radicals_formed": "N#CC1[CH]O1 + [SiH3]", "bond_dissociation_enthalpy_kcal_per_mol": 88.6}
{"bond": "Si-H", "radicals_formed": "N#CC1OC1[SiH2] + [H]", "bond_dissociation_enthalpy_kcal_per_mol": 92.2}
{"bond": "C-H", "radicals_formed": "N#CC1O[C]1[SiH3] + [H]", "bond_dissociation_enthalpy_kcal_per_mol": 97.3}
{"bond": "C-H", "radicals_formed": "N#C[C]1OC1[SiH3] + [H]", "bond_dissociation_enthalpy_kcal_per_mol": 99.8}
{"bond": "C-C", "radicals_formed": "[C]#N + [SiH3]C1[CH]O1", "bond_dissociation_enthalpy_kcal_per_mol": 120.8}

N#CCC1OC1F

{"bond": "C-C", "radicals_formed": "[CH2]C#N + FC1[CH]O1", "bond_dissociation_enthalpy_kcal_per_mol": 87.7}
{"bond": "C-H", "radicals_formed": "N#C[CH]C1OC1F + [H]", "bond_dissociation_enthalpy_kcal_per_mol": 91.5}
{"bond": "C-H", "radicals_formed": "N#CC[C]1OC1F + [H]", "bond_dissociation_enthalpy_kcal_per_mol": 104.5}
{"bond": "C-H", "radicals_formed": "N#CCC1O[C]1F + [H]", "bond_dissociation_enthalpy_kcal_per_mol": 106.9}
{"bond": "C-C", "radicals_formed": "[C]#N + [CH2]C1OC1F", "bond_dissociation_enthalpy_kcal_per_mol": 115.8}
{"bond": "C-F", "radicals_formed": "N#CCC1[CH]O1 + [F]", "bond_dissociation_enthalpy_kcal_per_mol": 121.8}